Geometry, calculated (gas phase, Å, at the energy minimum)

**CN(C)[C@@H]1CC[C@@H](F)CC1, C8H16FN**

26
CN(C)[C@@H]1CC[C@@H](F)CC1
H 1.0523 2.7961 0.1678
H -3.0186 -0.0974 1.1021
F -2.3508 -2.5394 1.8086
H -2.1851 -2.0623 -0.1287
C 0.4764 -1.2440 -0.2286
C -0.2498 -2.0994 0.8060
C 0.7230 2.4719 -0.8326
C -1.7235 -1.7790 0.8211
H 2.8474 0.9271 -0.1464
H 0.1493 -1.9035 1.8042
C -1.9508 -0.3144 1.1004
H 2.5340 -0.2394 -1.4495
H 1.5344 -1.4951 -0.1984
C 0.2663 0.2520 0.0073
H 1.3037 3.0170 -1.5737
H 0.1176 -1.4798 -1.2347
H 0.7075 0.5108 0.9901
H -0.3185 2.7498 -0.9620
H -1.5699 -0.0971 2.1013
H 2.7919 1.4515 -1.8391
N 0.9143 1.0440 -1.0420
C 2.3432 0.7754 -1.1144
H -1.6499 0.3726 -0.9295
C -1.2327 0.5478 0.0663
H -0.1013 -3.1583 0.5960
H -1.4104 1.5931 0.3088

Rotational constants (GHz): 3.014, 0.721, 0.611

**COCOC(=O)OCC1CC1, C7H12O4**

23
COCOC(=O)OCC1CC1
H 0.5074 2.2106 -3.2191
C -0.7129 -2.5735 1.7754
H -0.8245 -2.1043 2.7462
H 0.6718 -3.2760 -0.3667
H -1.4486 2.4384 -1.6851
H 1.0859 3.9029 -0.6847
C -0.4667 2.4147 -1.2344
H 0.0309 4.4072 -2.0779
C -0.3889 1.7603 0.1014
O -0.1753 0.0293 2.0915
H -1.0841 2.1973 0.8174
C -0.5780 -0.3626 1.0300
C 0.7052 2.2881 -2.1619
O 0.5711 -3.0674 1.6981
H 0.6170 1.8314 0.5149
H 0.0858 -4.7029 0.5203
O -0.9723 -1.6139 0.7451
C 0.7860 -3.8639 0.5433
O -0.7266 0.3683 -0.0696
H 1.5479 1.7108 -1.8111
H 1.8008 -4.2419 0.6086
H -1.4570 -3.3518 1.6013
C 0.4251 3.5989 -1.4829

Rotational constants (GHz): 2.675, 0.448, 0.415

**O=[N+]([O-])[C@H]1CCSCS[C@H](Oc2cnsc2)C1, C9H12N2O3S3**

29
O=[N+]([O-])[C@H]1CCSCS[C@H](Oc2cnsc2)C1
N -0.6877 0.3473 -3.2837
H 0.8688 1.4565 -0.5018
C -0.4121 1.5009 1.7560
H -1.9579 1.6933 -0.7349
C 1.2404 -1.6338 1.5165
H 0.6531 2.2235 -2.0492
C -1.0387 -0.7113 -1.1462
H -0.4216 1.7541 2.8141
S -1.5338 0.0980 1.5623
H 0.8510 -0.2681 -2.0577
H 3.3528 -1.3366 0.9164
H -0.4383 -2.2949 2.7995
S 1.8131 -2.8625 3.6064
H 0.5913 1.1618 1.5059
C -1.0856 2.3429 -0.7712
H -1.1085 -1.9526 0.5803
C 0.1484 1.6110 -1.3035
O -1.2920 1.3685 -3.5714
N 3.0921 -2.3654 2.7019
C 0.6123 -2.2324 2.5766
O -0.5446 -0.6175 -4.0182
O 0.7056 -1.0022 0.4326
H -2.0655 -0.3523 -1.1996
H -1.3473 3.1891 -1.4009
C 2.6514 -1.7349 1.6354
C -0.6982 -0.9723 0.3205
C -0.0981 0.2364 -1.8967
H -0.9995 -1.6654 -1.6726
S -0.8511 3.0190 0.8830

Rotational constants (GHz): 0.555, 0.217, 0.178

**O=[N+]([O-])[C@H]1CCSCS[C@@H](Oc2cnsc2)C1, C9H12N2O3S3**

29
O=[N+]([O-])[C@H]1CCSCS[C@@H](Oc2cnsc2)C1
O 2.6007 2.9564 -1.7840
H -1.0792 -2.9868 -0.6837
C 0.8702 0.4816 -2.5049
C 0.8553 0.6219 0.1129
H 0.2551 -2.1017 0.0318
S 0.3387 -2.2964 -2.3903
S -3.8389 0.0882 3.6831
H 1.4113 -0.3120 0.1441
C -2.8662 0.3044 2.3008
C 1.0378 1.3143 -1.2282
H 2.0284 -1.1067 -3.4028
H 1.2863 1.2537 0.8905
C -0.5867 0.3721 0.5184
C 1.5033 -0.9156 -2.4680
H 0.4135 2.2025 -1.3007
H 1.3078 1.0639 -3.3174
C -1.6078 -0.1527 2.5930
C -0.4591 -2.0993 -0.7898
O -0.4869 -0.1720 1.8235
H 2.2470 -1.0056 -1.6775
N -2.6606 -0.5778 4.6155
S -1.5614 -0.6690 -0.5987
N 2.4436 1.8637 -1.2652
H -3.2544 0.7079 1.3819
O 3.3379 1.1592 -0.8197
C -1.5455 -0.6475 3.9230
H -0.6548 -1.0597 4.3744
H -1.1431 1.3144 0.5529
H -0.1925 0.3988 -2.7147

Rotational constants (GHz): 0.601, 0.187, 0.159